Enthalpies of isomers, calculated (isolated molecules, 298.15 K)

C12H10N6OS (±0.3 kcal/mol):

| isomer | relative enthalpy (kcal/mol) |
| --- | --- |
| O=C(C/C(=N/c1ccsc1)c1nn[nH]n1)c1cc[nH]c1 | 2.3 |
| O=C(C/C(=N\c1ccsc1)c1nn[nH]n1)c1cc[nH]c1 | 0.0 |

C13H16N4OS (±0.3 kcal/mol):

| isomer | relative enthalpy (kcal/mol) |
| --- | --- |
| c1snnc1CCc1onc2c1[C@H]1CCCC[C@@H]1N2 | 1.8 |
| c1snnc1CCc1onc2c1[C@H]1CCCC[C@H]1N2 | 0.0 |

C18H21NS (±0.3 kcal/mol):

| isomer | relative enthalpy (kcal/mol) |
| --- | --- |
| c1cc(S[C@H]2C[C@@H]3CCCC[C@@H]3C2)c2cccnc2c1 | 0.5 |
| c1cc(S[C@@H]2C[C@@H]3CCCC[C@@H]3C2)c2cccnc2c1 | 0.3 |
| c1cc(SC2C[C@H]3CCCC[C@@H]3C2)c2cccnc2c1 | 0.0 |

C6H11NO3 (±0.2 kcal/mol):

| isomer | relative enthalpy (kcal/mol) |
| --- | --- |
| CO/C=C\C(=O)OCCN | 4.9 |
| CO/C=C/C(=O)OCCN | 0.0 |

CH4ClNO3Si (±0.3 kcal/mol):

| isomer | relative enthalpy (kcal/mol) |
| --- | --- |
| O=[N+]([O-])[SiH2]OCCl | 21.6 |
| O=[N+]([O-])CO[SiH2]Cl | 0.0 |

C9H13F (±0.2 kcal/mol):

| isomer | relative enthalpy (kcal/mol) |
| --- | --- |
| CC(C)/C=C/C=C\C=C\F | 1.7 |
| CC(C)/C=C/C=C\C=C/F | 1.3 |
| CC(C)/C=C/C=C/C=C/F | 0.5 |
| CC(C)/C=C/C=C/C=C\F | 0.0 |

C9H12O3 (±0.5 kcal/mol):

| isomer | relative enthalpy (kcal/mol) |
| --- | --- |
| C#CCC(=O)CCC(=O)COC | 60.3 |
| C=CCC(=O)CCC(=O)[C@H]1CO1 | 48.5 |
| C#CCC(=O)CCC(=O)CCO | 46.6 |
| C=C(C)C(=O)CCC(=O)[C@H]1CO1 | 43.7 |
| O=CC(=O)CCC(=O)C1CCC1 | 34.0 |
| CC(=O)C(=O)CCC(=O)C1CC1 | 24.9 |
| C=CCC(=O)CCC(=O)C(C)=O | 22.6 |
| C=CCC(=O)CC(=O)CC(C)=O | 20.9 |
| C=C(C)C(=O)CCC(=O)C(C)=O | 17.9 |
| CC(=O)[C@H]1C[C@@H](C2CC2)C(=O)O1 | 17.0 |
| CC(=O)[C@H]1C[C@H](C2CC2)OC1=O | 13.5 |
| C=C[C@H]1C[C@H](C(=O)O)CCC1=O | 0.0 |

C10H12N2O2 (±0.2 kcal/mol):

| isomer | relative enthalpy (kcal/mol) |
| --- | --- |
| NC/C=C\Cc1ccc([N+](=O)[O-])cc1 | 1.3 |
| NC/C=C/Cc1ccc([N+](=O)[O-])cc1 | 0.0 |